## Computed electron affinities of radicals (isolated molecules, 298.15 K, machine-learned potential, ±0.7 kcal/mol)

| radical | anion | electron affinity (kcal/mol) |
| --- | --- | --- |
| C[N]c1ncnc(CC2SCCC2C(=O)C2CCCCCCC2)n1 | C[N-]c1ncnc(CC2SCCC2C(=O)C2CCCCCCC2)n1 | 76.8 |
| CNc1ncnc(CC2SCC[C]2C(=O)C2CCCCCCC2)n1 | CNc1ncnc(CC2SCC[C-]2C(=O)C2CCCCCCC2)n1 | 50.6 |
| CNc1ncnc(CC2SCCC2C(=O)[C]2CCCCCCC2)n1 | CNc1ncnc(CC2SCCC2C(=O)[C-]2CCCCCCC2)n1 | 46.3 |
| C[N]c1ncnc(P(C)C[Si](C)(C)C)c1C=O | C[N-]c1ncnc(P(C)C[Si](C)(C)C)c1C=O | 67.3 |
| C[N]c1ncoc1SC | C[N-]c1ncoc1SC | 36.7 |
| C[N]c1ncon1 | C[N-]c1ncon1 | 50.4 |
| CNc1ncsc1S(=O)(=O)[C](OC(F)(F)F)SC | CNc1ncsc1S(=O)(=O)[C-](OC(F)(F)F)SC | 65.6 |